Calculated bond dissociation enthalpy by substituent (isolated molecules, 298.15 K, machine-learned potential, ±2 kJ/mol):

{"substituent": "H", "molecule": "CNC(=O)OCC(C)(C)C", "product": "[CH2]NC(=O)OCC(C)(C)C + [H]", "bond_dissociation_enthalpy_kj_per_mol": 393}
{"substituent": "tert-butyl", "molecule": "CC(C)(C)CNC(=O)OCC(C)(C)C", "product": "CC(C)(C)[CH]NC(=O)OCC(C)(C)C + [H]", "bond_dissociation_enthalpy_kj_per_mol": 398}
{"substituent": "benzyl", "molecule": "CC(C)(C)COC(=O)NCCc1ccccc1", "product": "CC(C)(C)COC(=O)N[CH]Cc1ccccc1 + [H]", "bond_dissociation_enthalpy_kj_per_mol": 395}
{"substituent": "carbamoyl", "molecule": "CC(C)(C)COC(=O)NCC(N)=O", "product": "CC(C)(C)COC(=O)N[CH]C(N)=O + [H]", "bond_dissociation_enthalpy_kj_per_mol": 354}
{"substituent": "formyl", "molecule": "CC(C)(C)COC(=O)NCC=O", "product": "CC(C)(C)COC(=O)N[CH]C=O + [H]", "bond_dissociation_enthalpy_kj_per_mol": 331}
{"substituent": "dimethylamino", "molecule": "CN(C)CNC(=O)OCC(C)(C)C", "product": "CN(C)[CH]NC(=O)OCC(C)(C)C + [H]", "bond_dissociation_enthalpy_kj_per_mol": 392}
{"substituent": "hydroxymethyl", "molecule": "CC(C)(C)COC(=O)NCCO", "product": "CC(C)(C)COC(=O)N[CH]CO + [H]", "bond_dissociation_enthalpy_kj_per_mol": 393}
{"substituent": "cyano", "molecule": "CC(C)(C)COC(=O)NCC#N", "product": "CC(C)(C)COC(=O)N[CH]C#N + [H]", "bond_dissociation_enthalpy_kj_per_mol": 354}
{"substituent": "trifluoromethyl", "molecule": "CC(C)(C)COC(=O)NCC(F)(F)F", "product": "CC(C)(C)COC(=O)N[CH]C(F)(F)F + [H]", "bond_dissociation_enthalpy_kj_per_mol": 397}
{"substituent": "aminomethyl", "molecule": "CC(C)(C)COC(=O)NCCN", "product": "CC(C)(C)COC(=O)N[CH]CN + [H]", "bond_dissociation_enthalpy_kj_per_mol": 387}
{"substituent": "methylthio", "molecule": "CSCNC(=O)OCC(C)(C)C", "product": "CS[CH]NC(=O)OCC(C)(C)C + [H]", "bond_dissociation_enthalpy_kj_per_mol": 386}
{"substituent": "amino", "molecule": "CC(C)(C)COC(=O)NCN", "product": "CC(C)(C)COC(=O)N[CH]N + [H]", "bond_dissociation_enthalpy_kj_per_mol": 395}

{"substituent": "propynyl", "molecule": "CC#CC(OC(C)=O)c1ccccc1", "product": "CC#CC(OC(C)=O)c1c[c]ccc1 + [H]", "bond_dissociation_enthalpy_kj_per_mol": 471}
{"substituent": "methyl", "molecule": "CC(=O)OC(C)c1ccccc1", "product": "CC(=O)OC(C)c1c[c]ccc1 + [H]", "bond_dissociation_enthalpy_kj_per_mol": 471}
{"substituent": "4-fluorophenyl", "molecule": "CC(=O)OC(c1ccccc1)c1ccc(F)cc1", "product": "CC(=O)OC(c1c[c]ccc1)c1ccc(F)cc1 + [H]", "bond_dissociation_enthalpy_kj_per_mol": 471}
{"substituent": "methoxycarbonyl", "molecule": "COC(=O)C(OC(C)=O)c1ccccc1", "product": "COC(=O)C(OC(C)=O)c1c[c]ccc1 + [H]", "bond_dissociation_enthalpy_kj_per_mol": 472}
{"substituent": "H", "molecule": "CC(=O)OCc1ccccc1", "product": "CC(=O)OCc1c[c]ccc1 + [H]", "bond_dissociation_enthalpy_kj_per_mol": 471}
{"substituent": "methoxymethyl", "molecule": "COCC(OC(C)=O)c1ccccc1", "product": "COCC(OC(C)=O)c1c[c]ccc1 + [H]", "bond_dissociation_enthalpy_kj_per_mol": 472}
{"substituent": "dimethylamino", "molecule": "CC(=O)OC(c1ccccc1)N(C)C", "product": "CC(=O)OC(c1c[c]ccc1)N(C)C + [H]", "bond_dissociation_enthalpy_kj_per_mol": 471}
{"substituent": "fluoromethyl", "molecule": "CC(=O)OC(CF)c1ccccc1", "product": "CC(=O)OC(CF)c1c[c]ccc1 + [H]", "bond_dissociation_enthalpy_kj_per_mol": 472}

{"substituent": "ethynyl", "molecule": "C#CCC(=N)Br", "product": "C#CCC(=[N])Br + [H]", "bond_dissociation_enthalpy_kj_per_mol": 395}
{"substituent": "H", "molecule": "CC(=N)Br", "product": "CC(=[N])Br + [H]", "bond_dissociation_enthalpy_kj_per_mol": 392}
{"substituent": "hydroxy", "molecule": "N=C(Br)CO", "product": "[N]=C(Br)CO + [H]", "bond_dissociation_enthalpy_kj_per_mol": 402}
{"substituent": "carbamoyl", "molecule": "N=C(Br)CC(N)=O", "product": "[N]=C(Br)CC(N)=O + [H]", "bond_dissociation_enthalpy_kj_per_mol": 394}
{"substituent": "phenyl", "molecule": "N=C(Br)Cc1ccccc1", "product": "[N]=C(Br)Cc1ccccc1 + [H]", "bond_dissociation_enthalpy_kj_per_mol": 392}
{"substituent": "trifluoromethyl", "molecule": "N=C(Br)CC(F)(F)F", "product": "[N]=C(Br)CC(F)(F)F + [H]", "bond_dissociation_enthalpy_kj_per_mol": 397}